**Calculated enthalpies of isomers (gas phase, 298.15 K)**

**C9H10OS (±0.2 kcal/mol)**

isomer	ΔH relative to the lowest isomer listed (kcal/mol)
S/C=C\OCc1ccccc1	0.0
S/C=C/OCc1ccccc1	0.8

**C10H25ClN4OSSi (±0.3 kcal/mol)**

isomer	ΔH relative to the lowest isomer listed (kcal/mol)
CN(C)[C@]1(N[C@H](O)S[Si](C)(C)C)CN[C@H]1NCCl	0.0
CN(C)[C@]1(N[C@@H](O)S[Si](C)(C)C)CN[C@@H]1NCCl	0.4
CN(C)[C@]1(N[C@@H](O)S[Si](C)(C)C)CN[C@H]1NCCl	0.9
CN(C)[C@]1(N[C@H](O)S[Si](C)(C)C)CN[C@@H]1NCCl	1.1

**C10H16N2O2S (±0.7 kcal/mol)**

isomer	ΔH relative to the lowest isomer listed (kcal/mol)
CC(C)CNS(=O)(=O)c1cccc(N)c1	0.0
CC(C)c1cccc(S(=O)(=O)NCN)c1	4.2
CNc1ccc(S(=O)(=O)NC(C)C)cc1	5.4
CC(C)c1cc(CN)nc(S(C)(=O)=O)c1	6.6
CCNS(=O)(=O)c1cccc(N(C)C)c1	15.1
Cc1cccc(S(=O)(=O)NCN(C)C)c1	15.3
c1nsc(CO[C@H]2CCCCCOC2)n1	25.5

**C6H11NO (±0.4 kcal/mol)**

isomer	ΔH relative to the lowest isomer listed (kcal/mol)
CC[C@H]1CCC(=O)N1	0.0
C[C@H]1CCNC(=O)C1	0.0
CN1CCCCC1=O	6.1
CC[C@H]1NC(=O)[C@@H]1C	16.9
CC(C)[C@H]1CC(=O)N1	16.9

**C6H6ClN (±0.18 kcal/mol)**

isomer	ΔH relative to the lowest isomer listed (kcal/mol)
N#C/C=C/[C@H]1C[C@@H]1Cl	0.0
N#C/C=C\[C@H]1C[C@@H]1Cl	0.3
N#C/C=C\[C@H]1C[C@H]1Cl	0.8
N#C/C=C/[C@H]1C[C@H]1Cl	1.0

**C10H13FN2 (±0.6 kcal/mol)**

isomer	ΔH relative to the lowest isomer listed (kcal/mol)
CN(C)C(=N)Cc1ccc(F)cc1	0.0
C/N=C(/CF)Cc1ccc(N)cc1	3.0
C/N=C(/CN)Cc1ccc(F)cc1	5.6
CN(C)/C=N/Cc1ccc(F)cc1	6.4
CN(/C=C/CF)Cc1ccncc1	16.6
FN1CCN(c2ccccc2)CC1	40.7